# Vibrations, calculated (isolated molecules, harmonic)

## CC[C@@H]1C[C@@H](C[C@@H]2CCC[C@@H]3C[C@H]3C2)CCN1, C16H29N

Vibrational wavenumbers, cm⁻¹: 37, 47, 62, 79, 124, 134, 154, 174, 225, 233, 248, 276, 307, 314, 326, 355, 379, 395, 399, 433, 461, 468, 494, 504, 540, 607, 645, 722, 764, 786, 807, 816, 824, 830, 846, 875, 888, 899, 907, 910, 939, 957, 963, 984, 1002, 1010, 1027, 1038, 1046, 1058, 1066, 1074, 1076, 1106, 1112, 1128, 1134, 1138, 1149, 1177, 1185, 1192, 1206, 1216, 1227, 1241, 1250, 1261, 1272, 1280, 1290, 1300, 1312, 1314, 1326, 1338, 1343, 1350, 1360, 1366, 1373, 1385, 1389, 1398, 1403, 1407, 1412, 1415, 1422, 1460, 1475, 1482, 1490, 1493, 1494, 1496, 1499, 1502, 1508, 1508, 1516, 1519, 1520, 2953, 3005, 3010, 3013, 3015, 3022, 3023, 3024, 3030, 3032, 3035, 3036, 3041, 3052, 3062, 3066, 3068, 3071, 3073, 3077, 3086, 3089, 3107, 3115, 3130, 3134, 3143, 3222, 3522
Zero-point energy: 270.1 kcal/mol
Entropy at 298.15 K (vibrations below 60 cm^-1 counted as 60): 538.9 J/(mol K)
Rotational constants (GHz): 0.914, 0.233, 0.215

## CC[C@@H]1C[C@@H](C[C@@H]2CCC[C@H]3C[C@H]3C2)CCN1, C16H29N

Vibrational wavenumbers, cm⁻¹: 30, 42, 63, 95, 111, 133, 134, 196, 197, 225, 254, 269, 291, 307, 320, 362, 368, 388, 409, 442, 446, 455, 502, 543, 545, 602, 632, 736, 744, 773, 791, 812, 825, 845, 855, 868, 877, 901, 913, 926, 942, 949, 964, 980, 1000, 1009, 1038, 1049, 1056, 1060, 1074, 1076, 1082, 1102, 1111, 1126, 1128, 1141, 1152, 1165, 1178, 1190, 1212, 1224, 1230, 1238, 1253, 1256, 1265, 1285, 1298, 1298, 1311, 1313, 1341, 1344, 1350, 1359, 1367, 1383, 1386, 1388, 1394, 1397, 1405, 1411, 1412, 1413, 1422, 1445, 1479, 1484, 1486, 1488, 1490, 1492, 1494, 1497, 1503, 1506, 1511, 1518, 1522, 2926, 3000, 3002, 3011, 3015, 3022, 3022, 3023, 3025, 3026, 3030, 3031, 3036, 3048, 3059, 3061, 3067, 3070, 3071, 3074, 3078, 3086, 3105, 3118, 3132, 3140, 3153, 3224, 3544
Zero-point energy: 270.0 kcal/mol
Entropy at 298.15 K (vibrations below 60 cm^-1 counted as 60): 540.9 J/(mol K)
Rotational constants (GHz): 0.941, 0.208, 0.200

## CC[C@@H]1C[C@@H](C[C@H]2CCC[C@@H]3C[C@@H]3C2)CCN1, C16H29N

Vibrational wavenumbers, cm⁻¹: 24, 33, 61, 69, 95, 140, 153, 208, 213, 236, 240, 257, 283, 328, 333, 343, 364, 388, 423, 442, 462, 496, 515, 557, 570, 596, 632, 754, 769, 786, 795, 813, 823, 830, 850, 868, 878, 887, 906, 920, 931, 942, 949, 980, 996, 1006, 1027, 1030, 1045, 1053, 1065, 1072, 1095, 1097, 1106, 1116, 1130, 1135, 1139, 1161, 1180, 1190, 1201, 1212, 1222, 1232, 1256, 1264, 1273, 1293, 1300, 1306, 1312, 1323, 1331, 1343, 1353, 1369, 1376, 1379, 1382, 1382, 1390, 1396, 1401, 1403, 1414, 1417, 1421, 1441, 1475, 1484, 1485, 1488, 1492, 1493, 1497, 1499, 1503, 1504, 1511, 1520, 1525, 3003, 3006, 3010, 3012, 3020, 3021, 3027, 3032, 3036, 3037, 3040, 3048, 3054, 3058, 3060, 3061, 3067, 3070, 3080, 3083, 3087, 3098, 3111, 3119, 3132, 3142, 3154, 3224, 3489
Zero-point energy: 270.2 kcal/mol
Entropy at 298.15 K (vibrations below 60 cm^-1 counted as 60): 541.4 J/(mol K)
Rotational constants (GHz): 0.899, 0.215, 0.206

## CC[C@@H]1C[C@@H](CC[C@@H]2C[C@@H]3CCCO[C@H]23)CCC[C@@H]1NC(C)=O, C20H35NO2

Vibrational wavenumbers, cm⁻¹: 17, 24, 27, 34, 49, 66, 70, 88, 95, 113, 130, 136, 177, 188, 197, 228, 246, 258, 271, 277, 320, 326, 337, 347, 361, 408, 423, 429, 434, 446, 474, 479, 484, 533, 555, 599, 607, 617, 631, 637, 661, 747, 758, 775, 819, 833, 848, 856, 870, 887, 898, 902, 925, 938, 943, 952, 966, 971, 984, 1001, 1007, 1018, 1022, 1034, 1052, 1057, 1059, 1066, 1072, 1092, 1101, 1105, 1112, 1121, 1130, 1151, 1153, 1162, 1171, 1184, 1198, 1214, 1231, 1239, 1239, 1246, 1256, 1272, 1274, 1277, 1285, 1289, 1290, 1297, 1309, 1322, 1336, 1347, 1353, 1358, 1364, 1367, 1369, 1372, 1379, 1382, 1387, 1393, 1397, 1403, 1404, 1410, 1410, 1418, 1422, 1424, 1479, 1481, 1481, 1487, 1490, 1491, 1494, 1495, 1496, 1497, 1504, 1505, 1508, 1510, 1528, 1551, 1741, 2977, 2997, 3004, 3006, 3009, 3014, 3015, 3020, 3020, 3026, 3030, 3032, 3034, 3042, 3046, 3054, 3057, 3060, 3060, 3063, 3064, 3065, 3069, 3070, 3074, 3087, 3092, 3102, 3105, 3106, 3122, 3130, 3136, 3149, 3654
Zero-point energy: 332.8 kcal/mol
Entropy at 298.15 K (vibrations below 60 cm^-1 counted as 60): 679.4 J/(mol K)
Rotational constants (GHz): 0.610, 0.092, 0.089

## CC[C@@H]1C[C@H](CC[C@@H]2C[C@@H]3CCCO[C@H]23)CCC[C@H]1NC(C)=O, C20H35NO2

Vibrational wavenumbers, cm⁻¹: 16, 22, 35, 40, 50, 58, 72, 78, 100, 108, 122, 147, 177, 189, 193, 234, 250, 252, 277, 282, 285, 320, 326, 354, 368, 381, 391, 418, 428, 439, 465, 480, 489, 507, 528, 581, 590, 608, 620, 658, 662, 748, 778, 792, 817, 839, 850, 856, 873, 888, 895, 903, 926, 939, 948, 950, 963, 972, 982, 1005, 1010, 1019, 1023, 1034, 1054, 1059, 1061, 1071, 1088, 1090, 1098, 1106, 1119, 1122, 1134, 1154, 1157, 1164, 1179, 1186, 1206, 1209, 1221, 1231, 1240, 1248, 1260, 1264, 1272, 1276, 1287, 1288, 1296, 1308, 1320, 1321, 1330, 1330, 1350, 1361, 1364, 1366, 1370, 1373, 1379, 1385, 1385, 1395, 1401, 1403, 1410, 1410, 1411, 1415, 1421, 1421, 1479, 1481, 1483, 1487, 1490, 1492, 1494, 1495, 1495, 1497, 1500, 1506, 1510, 1511, 1515, 1541, 1740, 2962, 2977, 2989, 3001, 3003, 3013, 3015, 3020, 3022, 3026, 3030, 3031, 3038, 3041, 3047, 3054, 3054, 3057, 3060, 3062, 3065, 3067, 3068, 3068, 3083, 3088, 3090, 3092, 3103, 3106, 3112, 3121, 3136, 3149, 3645
Zero-point energy: 332.5 kcal/mol
Entropy at 298.15 K (vibrations below 60 cm^-1 counted as 60): 682.4 J/(mol K)
Rotational constants (GHz): 0.537, 0.104, 0.098

## CC[C@@H]1C[C@@H](CCOC=O)C[C@H](Br)[C@@H]1B(O)O, C11H20BBrO4

Vibrational wavenumbers, cm⁻¹: 21, 38, 43, 50, 60, 74, 98, 108, 129, 135, 164, 193, 221, 238, 253, 275, 295, 322, 339, 382, 395, 421, 455, 500, 510, 553, 576, 599, 638, 656, 742, 760, 784, 792, 807, 840, 880, 906, 950, 955, 974, 1005, 1031, 1037, 1045, 1057, 1068, 1071, 1085, 1103, 1110, 1125, 1144, 1163, 1199, 1220, 1226, 1237, 1248, 1268, 1292, 1302, 1305, 1316, 1328, 1344, 1352, 1364, 1381, 1393, 1402, 1405, 1412, 1416, 1419, 1428, 1434, 1476, 1490, 1493, 1501, 1511, 1513, 1522, 1785, 2959, 3002, 3007, 3024, 3030, 3033, 3035, 3037, 3064, 3069, 3076, 3078, 3082, 3092, 3102, 3112, 3115, 3121, 3785, 3853
Zero-point energy: 197.0 kcal/mol
Entropy at 298.15 K (vibrations below 60 cm^-1 counted as 60): 596.8 J/(mol K)
Rotational constants (GHz): 0.577, 0.182, 0.159